# Reaction enthalpies from bond strengths (computed, isolated molecules, 298.15 K, bond dissociation enthalpies in kcal/mol, ±0.5 kcal/mol)

COC1CCN(Cl)CC1 + ammonia, N -> COC1CCN(N)CC1 + hydrogen chloride, Cl; broken N-Cl in COC1CCN(Cl)CC1 59.3, N-H in ammonia, N 107.2; formed N-N in COC1CCN(N)CC1 64.1, Cl-H in hydrogen chloride, Cl 103.0; ΔH 166.5 - 167.1 = -0.6 kcal/mol

C#Cc1cc(C=O)nc(C(=O)O)n1 + methane, C -> C#Cc1cc(C=O)nc(C)n1 + formic acid, O=CO; broken C-C in C#Cc1cc(C=O)nc(C(=O)O)n1 98.5, C-H in methane, C 104.7; formed C-C in C#Cc1cc(C=O)nc(C)n1 103.7, C-H in formic acid, O=CO 98.4; ΔH 203.2 - 202.1 = 1.1 kcal/mol